## Conformers, calculated (gas phase, atoms numbered as in the SMILES, hydrogens last, ±0.4 kJ/mol)

### C[Si](C)(C)[C@@]12C[C@@H](NN)[C@H]([N+](=O)[O-])CC[C@H]1CCCO2

{"conformer": "1", "shape": "C1-Si2-C5-C6 76°; C6-C7-N8-N9 65°; C7-N8-N9-H34 94°; C7-C10-N11-O12 110°; Si2 on C5 axial; C6 on C5 equatorial; C15 on C16 equatorial", "energy_above_the_lowest_kj_per_mol": 0.0}
{"conformer": "2", "shape": "C1-Si2-C5-C6 73°; C6-C7-N8-N9 51°; C7-N8-N9-H34 -96°; C7-C10-N11-O12 119°; Si2 on C5 axial; C6 on C5 equatorial; C15 on C16 equatorial", "energy_above_the_lowest_kj_per_mol": 5.1}
{"conformer": "3", "shape": "C1-Si2-C5-C6 -44°; C6-C7-N8-N9 57°; C7-N8-N9-H34 138°; C7-C10-N11-O12 113°; Si2 on C5 axial; C6 on C5 equatorial; C15 on C16 equatorial", "energy_above_the_lowest_kj_per_mol": 6.5}
{"conformer": "4", "shape": "C1-Si2-C5-C6 -41°; C6-C7-N8-N9 52°; C7-N8-N9-H34 86°; C7-C10-N11-O12 110°; Si2 on C5 axial; C6 on C5 equatorial; C15 on C16 equatorial", "energy_above_the_lowest_kj_per_mol": 8.3}
{"conformer": "5", "shape": "C1-Si2-C5-C6 -74°; C6-C7-N8-N9 -176°; C7-N8-N9-H34 81°; C7-C10-N11-O12 -27°", "energy_above_the_lowest_kj_per_mol": 13.3}

### C[Si](C)(C)[C@@]12C[C@@H](NN)CCC[C@@H]1CO2

{"conformer": "1", "shape": "C1-Si2-C5-C6 45°; C6-C7-N8-N9 -70°; C7-N8-N9-H29 -83°", "energy_above_the_lowest_kj_per_mol": 0.0}
{"conformer": "2", "shape": "C1-Si2-C5-C6 51°; C6-C7-N8-N9 -76°; C7-N8-N9-H29 -25°", "energy_above_the_lowest_kj_per_mol": 0.4}
{"conformer": "3", "shape": "C1-Si2-C5-C6 52°; C6-C7-N8-N9 -169°; C7-N8-N9-H29 31°", "energy_above_the_lowest_kj_per_mol": 3.3}
{"conformer": "4", "shape": "C1-Si2-C5-C6 51°; C6-C7-N8-N9 -72°; C7-N8-N9-H29 160°", "energy_above_the_lowest_kj_per_mol": 6.5}
{"conformer": "5", "shape": "C1-Si2-C5-C6 -70°; C6-C7-N8-N9 53°; C7-N8-N9-H29 153°", "energy_above_the_lowest_kj_per_mol": 7.1}

### C[Si](C)(C)[C@@]12C[C@@H](NN)CCC[C@H]1CO2

{"conformer": "1", "shape": "C1-Si2-C5-C6 179°; C6-C7-N8-N9 -158°; C7-N8-N9-H29 -89°", "energy_above_the_lowest_kj_per_mol": 0.0}
{"conformer": "2", "shape": "C1-Si2-C5-C6 61°; C6-C7-N8-N9 -162°; C7-N8-N9-H29 86°", "energy_above_the_lowest_kj_per_mol": 1.0}
{"conformer": "3", "shape": "C1-Si2-C5-C6 179°; C6-C7-N8-N9 73°; C7-N8-N9-H29 88°", "energy_above_the_lowest_kj_per_mol": 4.5}
{"conformer": "4", "shape": "C1-Si2-C5-C6 -57°; C6-C7-N8-N9 -169°; C7-N8-N9-H29 86°", "energy_above_the_lowest_kj_per_mol": 4.8}
{"conformer": "5", "shape": "C1-Si2-C5-C6 177°; C6-C7-N8-N9 -53°; C7-N8-N9-H29 -84°", "energy_above_the_lowest_kj_per_mol": 5.6}

### C[Si](C)(C)[C@@]12C[C@H](NN)CCC[C@H]1CO2

{"conformer": "1", "shape": "C1-Si2-C5-C6 53°; C6-C7-N8-N9 69°; C7-N8-N9-H29 -88°", "energy_above_the_lowest_kj_per_mol": 0.0}
{"conformer": "2", "shape": "C1-Si2-C5-C6 -67°; C6-C7-N8-N9 161°; C7-N8-N9-H29 154°", "energy_above_the_lowest_kj_per_mol": 0.5}
{"conformer": "3", "shape": "C1-Si2-C5-C6 171°; C6-C7-N8-N9 173°; C7-N8-N9-H29 93°", "energy_above_the_lowest_kj_per_mol": 2.4}
{"conformer": "4", "shape": "C1-Si2-C5-C6 49°; C6-C7-N8-N9 69°; C7-N8-N9-H29 90°", "energy_above_the_lowest_kj_per_mol": 3.1}
{"conformer": "5", "shape": "C1-Si2-C5-C6 52°; C6-C7-N8-N9 60°; C7-N8-N9-H29 -34°", "energy_above_the_lowest_kj_per_mol": 4.0}

### C[Si](C)(C)[C@@]12CCC[C@@H](B(O)O)[C@H]1[C@@H](Cl)CCC[C@@H]2C=O

{"conformer": "1", "shape": "C1-Si2-C5-C6 -84°; C8-C9-B10-O11 -131°; C9-B10-O11-H38 178°; C9-B10-O12-H39 14°; C18-C19-C20-O21 121°; Si2 on C5 axial; C19 on C5 equatorial; B10 on C9 axial; C14 on C13 equatorial", "energy_above_the_lowest_kj_per_mol": 0.0}
{"conformer": "2", "shape": "C1-Si2-C5-C6 140°; C8-C9-B10-O11 8°; C9-B10-O11-H38 8°; C9-B10-O12-H39 174°; C18-C19-C20-O21 -9°; Si2 on C5 axial; C19 on C5 equatorial; B10 on C9 axial; C14 on C13 equatorial", "energy_above_the_lowest_kj_per_mol": 0.1}
{"conformer": "3", "shape": "C1-Si2-C5-C6 -89°; C8-C9-B10-O11 -152°; C9-B10-O11-H38 178°; C9-B10-O12-H39 -175°; C18-C19-C20-O21 125°; Si2 on C5 axial; C19 on C5 equatorial; B10 on C9 axial; C14 on C13 equatorial", "energy_above_the_lowest_kj_per_mol": 7.4}
{"conformer": "4", "shape": "C1-Si2-C5-C6 -68°; C8-C9-B10-O11 27°; C9-B10-O11-H38 9°; C9-B10-O12-H39 4°; C18-C19-C20-O21 104°", "energy_above_the_lowest_kj_per_mol": 12.4}

### C[Si](C)(C)[C@@]12CCC[C@@H]3CCCCC[C@H]3[C@@H]1CC2

{"conformer": "1", "shape": "C1-Si2-C5-C6 -67°", "energy_above_the_lowest_kj_per_mol": 0.0}
{"conformer": "2", "shape": "C1-Si2-C5-C6 169°", "energy_above_the_lowest_kj_per_mol": 7.8}
{"conformer": "3", "shape": "C1-Si2-C5-C6 172°", "energy_above_the_lowest_kj_per_mol": 8.3}
{"conformer": "4", "shape": "C1-Si2-C5-C6 170°", "energy_above_the_lowest_kj_per_mol": 9.2}